Computed reaction energies (gas phase, 298.15 K, ±3 kJ/mol)

reaction	reaction enthalpy (kJ/mol)
NCc1c[nH]c(C(N)=O)n1 + chlorine, ClCl = NCc1nc(C(N)=O)[nH]c1Cl + hydrogen chloride, Cl	-108
NCc1c[nH]c(C(N)=O)n1 + methane, C = methylamine, CN + Cc1c[nH]c(C(N)=O)n1	17
NCc1c[nH]c(C(N)=O)n1 + nitric acid, O[N+](=O)[O-] = NCc1nc(C(N)=O)[nH]c1[N+](=O)[O-] + water, O	-114
NCc1c[nH]c(C(N)=O)n1 + methane, C = Cc1nc(CN)c[nH]1 + formamide, NC=O	52
NCc1c[nH]c(C(N)=O)n1 + chlorine, ClCl = NC(=O)c1nc(C(N)Cl)c[nH]1 + hydrogen chloride, Cl	-142
NCc1c[nH]c(C(N)=O)n1 + water, O = ammonia, N + NCc1c[nH]c(C(=O)O)n1	19
NCc1c[nH]c(C2CC2)n1 + nitric acid, O[N+](=O)[O-] = NCc1nc(C2CC2)[nH]c1[N+](=O)[O-] + water, O	-126
NCc1c[nH]c(C2CC2)n1 + hydrogen, [H][H] = CCCc1nc(CN)c[nH]1	-148
NCc1c[nH]c(C2CC2)n1 + chlorine, ClCl = NCc1nc(C2CC2)[nH]c1Cl + hydrogen chloride, Cl	-111
NCc1c[nH]c(C2CC2)n1 + methane, C = methylamine, CN + Cc1c[nH]c(C2CC2)n1	19
NCc1c[nH]c(C2CC2)n1 + chlorine, ClCl = NCc1c[nH]c(C2CC2Cl)n1 + hydrogen chloride, Cl	-118
NCc1c[nH]c(C2CC2)n1 + chlorine, ClCl = NC(Cl)c1c[nH]c(C2CC2)n1 + hydrogen chloride, Cl	-146
NCc1c[nH]c(C2CC2)n1 + hydrogen, [H][H] = CC(C)c1nc(CN)c[nH]1	-152
NCc1c[nH]c(CO)n1 + chlorine, ClCl = NCc1nc(CO)[nH]c1Cl + hydrogen chloride, Cl	-109
NCc1c[nH]c(CO)n1 + nitric acid, O[N+](=O)[O-] = NCc1nc(CO)[nH]c1[N+](=O)[O-] + water, O	-122
NCc1c[nH]c(CO)n1 + methane, C = methanol, CO + Cc1nc(CN)c[nH]1	20
NCc1c[nH]c(CO)n1 + chlorine, ClCl = NCc1c[nH]c(C(O)Cl)n1 + hydrogen chloride, Cl	-140
NCc1c[nH]c(CO)n1 + chlorine, ClCl = NC(Cl)c1c[nH]c(CO)n1 + hydrogen chloride, Cl	-146
NCc1c[nH]c(CO)n1 + methane, C = methylamine, CN + Cc1c[nH]c(CO)n1	18
NCc1c[nH]c(CO)n1 = NCc1c[nH]c(C=O)n1 + hydrogen, [H][H]	59
NCc1c[nH]c(N)n1 + chlorine, ClCl = Nc1nc(C(N)Cl)c[nH]1 + hydrogen chloride, Cl	-145
NCc1c[nH]c(N)n1 + chlorine, ClCl = NCc1nc(N)[nH]c1Cl + hydrogen chloride, Cl	-111
NCc1c[nH]c(N)n1 + methane, C = methylamine, CN + Cc1c[nH]c(N)n1	19
NCc1c[nH]c(N)n1 + nitric acid, O[N+](=O)[O-] = NCc1nc(N)[nH]c1[N+](=O)[O-] + water, O	-131
NCc1c[nH]c(S)n1 + chlorine, ClCl = NC(Cl)c1c[nH]c(S)n1 + hydrogen chloride, Cl	-143
NCc1c[nH]c(S)n1 + nitric acid, O[N+](=O)[O-] = NCc1nc(S)[nH]c1[N+](=O)[O-] + water, O	-120
NCc1c[nH]c(S)n1 + methane, C = methylamine, CN + Cc1c[nH]c(S)n1	18
NCc1c[nH]c(S)n1 + chlorine, ClCl = NCc1nc(S)[nH]c1Cl + hydrogen chloride, Cl	-109
NCc1nc(Br)c[nH]1 + chlorine, ClCl = NCc1nc(Br)c(Cl)[nH]1 + hydrogen chloride, Cl	-107
NCc1nc(Br)c[nH]1 + nitric acid, O[N+](=O)[O-] = NCc1nc(Br)c([N+](=O)[O-])[nH]1 + water, O	-110
NCc1nc(Br)c[nH]1 + hydrogen chloride, Cl = NCc1nc(Cl)c[nH]1 + hydrogen bromide, Br	4
NCc1nc(Br)c[nH]1 + methane, C = methylamine, CN + Cc1nc(Br)c[nH]1	25
NCc1nc(Br)c[nH]1 + chlorine, ClCl = NC(Cl)c1nc(Br)c[nH]1 + hydrogen chloride, Cl	-131
NCc1nc(C(=O)O)c[nH]1 + methane, C = Cc1c[nH]c(CN)n1 + formic acid, O=CO	45
NCc1nc(C(=O)O)c[nH]1 + methane, C = methylamine, CN + Cc1nc(C(=O)O)c[nH]1	25
NCc1nc(C(=O)O)c[nH]1 + methylamine, CN = CNC(=O)c1c[nH]c(CN)n1 + water, O	-37
NCc1nc(C(=O)O)c[nH]1 = NCc1ncc[nH]1 + carbon dioxide, O=C=O	-7
NCc1nc(C(=O)O)c[nH]1 + chlorine, ClCl = NC(Cl)c1nc(C(=O)O)c[nH]1 + hydrogen chloride, Cl	-123
NCc1nc(C(=O)O)c[nH]1 + nitric acid, O[N+](=O)[O-] = NCc1nc(C(=O)O)c([N+](=O)[O-])[nH]1 + water, O	-84
NCc1nc(C(=O)O)c[nH]1 + chlorine, ClCl = NCc1nc(C(=O)O)c(Cl)[nH]1 + hydrogen chloride, Cl	-101
NCc1nc(C(=O)O)c[nH]1 + methanol, CO = COC(=O)c1c[nH]c(CN)n1 + water, O	-11
NCc1nc(C(F)(F)F)c[nH]1 + methane, C = methylamine, CN + Cc1nc(C(F)(F)F)c[nH]1	25
NCc1nc(C(F)(F)F)c[nH]1 + chlorine, ClCl = NC(Cl)c1nc(C(F)(F)F)c[nH]1 + hydrogen chloride, Cl	-130
NCc1nc(C(F)(F)F)c[nH]1 + chlorine, ClCl = NCc1nc(C(F)(F)F)c(Cl)[nH]1 + hydrogen chloride, Cl	-97
NCc1nc(C(F)(F)F)c[nH]1 + nitric acid, O[N+](=O)[O-] = NCc1nc(C(F)(F)F)c([N+](=O)[O-])[nH]1 + water, O	-94
NCc1nc(C(F)(F)F)c[nH]1 + methane, C = Cc1c[nH]c(CN)n1 + fluoroform, FC(F)F	21